# Conformers of CC(=O)O[C@@H]1CNC1=O, calculated (gas phase, atoms numbered as in the SMILES, hydrogens last, ±0.1 kcal/mol)

conformer  shape                                ΔE (kcal/mol)
1          C1-C2-O4-C5 -177°; C2-O4-C5-C6 -77°  0.00
2          C1-C2-O4-C5 -179°; C2-O4-C5-C6 -78°  0.03
3          C1-C2-O4-C5 176°; C2-O4-C5-C6 59°    0.48